Conformers, computed (isolated molecules, atoms numbered as in the SMILES, hydrogens last, ±0.4 kJ/mol):

CC(=O)O/C=C(/C)C(C)C

| conformer | shape | relative energy (kJ/mol) |
| --- | --- | --- |
| 1 | C1-C2-O4-C5 180°; C2-O4-C5-C6 180°; C5-C6-C8-C9 118° | 0.0 |
| 2 | C1-C2-O4-C5 -178°; C2-O4-C5-C6 -176°; C5-C6-C8-C9 105° | 0.0 |
| 3 | C1-C2-O4-C5 180°; C2-O4-C5-C6 180°; C5-C6-C8-C9 63° | 4.7 |
| 4 | C1-C2-O4-C5 -178°; C2-O4-C5-C6 -177°; C5-C6-C8-C9 -62° | 4.9 |
| 5 | C1-C2-O4-C5 -5°; C2-O4-C5-C6 120°; C5-C6-C8-C9 121° | 25.0 |

CC(=O)O/C=C(\C)C(C)C

| conformer | shape | relative energy (kJ/mol) |
| --- | --- | --- |
| 1 | C1-C2-O4-C5 -180°; C2-O4-C5-C6 179°; C5-C6-C8-C9 118° | 0.0 |
| 2 | C1-C2-O4-C5 -179°; C2-O4-C5-C6 -177°; C5-C6-C8-C9 119° | 1.2 |
| 3 | C1-C2-O4-C5 -179°; C2-O4-C5-C6 -178°; C5-C6-C8-C9 6° | 1.3 |
| 4 | C1-C2-O4-C5 4°; C2-O4-C5-C6 -136°; C5-C6-C8-C9 118° | 25.0 |

CC(=O)O/C=C(\C)CC(=O)O

| conformer | shape | relative energy (kJ/mol) |
| --- | --- | --- |
| 1 | C1-C2-O4-C5 -179°; C2-O4-C5-C6 -178°; C5-C6-C8-C9 114°; C6-C8-C9-O10 -6°; C8-C9-O11-H21 179° | 0.0 |
| 2 | C1-C2-O4-C5 -178°; C2-O4-C5-C6 -172°; C5-C6-C8-C9 115°; C6-C8-C9-O10 -6°; C8-C9-O11-H21 179° | 0.1 |
| 3 | C1-C2-O4-C5 179°; C2-O4-C5-C6 179°; C5-C6-C8-C9 110°; C6-C8-C9-O10 84°; C8-C9-O11-H21 177° | 2.2 |